Relaxed molecules, calculated positions (Å). Atoms in the order of the SMILES, hydrogens last

# O=C(O)[C@@H](O)C(=O)CCc1ccccc1

O1: at (-1.961, -2.515, 0.169)
C2: at (-2.528, -1.459, 0.213)
O3: at (-3.851, -1.337, 0.238)
C4: at (-1.786, -0.115, 0.246)
O5: at (-2.695, 0.947, 0.142)
C6: at (-0.978, 0.032, 1.536)
O7: at (-1.252, 0.966, 2.261)
C8: at (0.152, -0.914, 1.820)
C9: at (1.491, -0.223, 1.497)
C10: at (1.567, 0.195, 0.054)
C11: at (1.341, 1.520, -0.315)
C12: at (1.322, 1.892, -1.656)
C13: at (1.531, 0.938, -2.645)
C14: at (1.763, -0.387, -2.287)
C15: at (1.779, -0.755, -0.948)
H16: at (-4.034, -0.382, 0.232)
H17: at (-1.082, -0.120, -0.591)
H18: at (-2.543, 1.485, 0.937)
H19: at (0.116, -1.167, 2.880)
H20: at (0.035, -1.820, 1.228)
H21: at (2.295, -0.920, 1.733)
H22: at (1.604, 0.647, 2.143)
H23: at (1.174, 2.264, 0.455)
H24: at (1.144, 2.923, -1.925)
H25: at (1.515, 1.224, -3.687)
H26: at (1.931, -1.132, -3.051)
H27: at (1.952, -1.788, -0.676)

# C#C[C@@H]1N[C@H]1[S@@](C)=O

C1: at (-0.212, -2.400, -2.833)
C2: at (-0.477, -1.645, -1.933)
C3: at (-0.792, -0.761, -0.840)
N4: at (-0.402, 0.660, -0.984)
C5: at (0.290, -0.172, -0.019)
S6: at (-0.124, 0.111, 1.711)
C7: at (1.013, 1.482, 1.932)
O8: at (-1.489, 0.699, 1.663)
H9: at (0.021, -3.056, -3.635)
H10: at (-1.728, -0.942, -0.327)
H11: at (-1.102, 1.200, -0.471)
H12: at (1.326, -0.410, -0.217)
H13: at (0.845, 1.874, 2.931)
H14: at (2.035, 1.117, 1.839)
H15: at (0.797, 2.241, 1.182)